**Isomers of C8H10FN6OP, calculated (isolated molecules, 298.15 K, from a machine-learned potential, ±0.3 kcal/mol)**

isomer: enthalpy above the lowest of these (kcal/mol)
C/C(=C/c1nnno1)C[P@](C)n1cnnc1F: 0.0
C/C(=C\c1nnno1)C[P@](C)n1cnnc1F: 3.4